Computed bonds broken and formed (gas phase, 298.15 K, bond dissociation enthalpies in kJ/mol, ±3 kJ/mol)

Clc1ccncc1Cc1ccccc1 + ClCl → ClCc1cnccc1Cl + Clc1ccccc1
Broken: C-C in Clc1ccncc1Cc1ccccc1 381, Cl-Cl in ClCl 242
Formed: C-Cl in ClCc1cnccc1Cl 296, C-Cl in Clc1ccccc1 405
ΔH = 623 - 701 = -78 kJ/mol